**Conformers of C1CCN[C@@]23CCCCS[C@@H]2CCCC[C@H]3CC1 (computed, isolated molecules, atoms numbered as in the SMILES, hydrogens last, from a machine-learned potential, ±0.1 kcal/mol)**

conformer: shape, energy above the lowest (kcal/mol)
1: differs in other angles, 0.00
2: differs in other angles, 1.08
3: differs in other angles, 3.59
4: differs in other angles, 5.24
5: differs in other angles, 7.01